# Conformers, computed (isolated molecules, atoms numbered as in the SMILES, hydrogens last, ±0.4 kJ/mol)

## CC(C)(C)CSc1ccc2ncncc2c1

conformer	shape	relative energy (kJ/mol)
1	C1-C2-C5-S6 62°; C2-C5-S6-C7 -176°; C5-S6-C7-C8 179°	0.0
2	C1-C2-C5-S6 -61°; C2-C5-S6-C7 -87°; C5-S6-C7-C8 -54°	1.7
3	C1-C2-C5-S6 -177°; C2-C5-S6-C7 -166°; C5-S6-C7-C8 -30°	5.1
4	C1-C2-C5-S6 175°; C2-C5-S6-C7 126°; C5-S6-C7-C8 -52°	5.3

## CC(=O)N[C@@H](CCO)OC(C)=O

conformer	shape	relative energy (kJ/mol)
1	C1-C2-N4-C5 -176°; C2-N4-C5-C6 101°; N4-C5-C6-C7 -87°; C5-C6-C7-O8 64°; C6-C7-O8-H22 -78°; hydrogen bond N4-H···O12 2.18 Å; hydrogen bond O8-H···O3 1.98 Å	0.0
2	C1-C2-N4-C5 -178°; C2-N4-C5-C6 162°; N4-C5-C6-C7 -54°; C5-C6-C7-O8 78°; C6-C7-O8-H22 179°; hydrogen bond N4-H···O8 2.14 Å	3.6
3	C1-C2-N4-C5 -169°; C2-N4-C5-C6 -53°; N4-C5-C6-C7 -171°; C5-C6-C7-O8 59°; C6-C7-O8-H22 -178°	5.3
4	C1-C2-N4-C5 175°; C2-N4-C5-C6 169°; N4-C5-C6-C7 -159°; C5-C6-C7-O8 -70°; C6-C7-O8-H22 81°; hydrogen bond O8-H···O12 1.96 Å	5.8
5	C1-C2-N4-C5 -13°; C2-N4-C5-C6 164°; N4-C5-C6-C7 65°; C5-C6-C7-O8 -68°; C6-C7-O8-H22 175°; hydrogen bond N4-H···O8 2.07 Å	6.3

## CN1CO[C@@H](P(C)C)[C@@H]2[C@H]1CCC[C@@H]2[Si](C)(C)C

conformer	shape	relative energy (kJ/mol)
1	O4-C5-P6-C7 -71°; C13-C14-Si15-C16 -178°	0.0
2	O4-C5-P6-C7 35°; C13-C14-Si15-C16 -42°	4.6
3	O4-C5-P6-C7 -66°; C13-C14-Si15-C16 -179°	5.7
4	O4-C5-P6-C7 -142°; C13-C14-Si15-C16 50°; C1 on N2 axial; P6 on C5 axial; C14 on C9 equatorial; C11 on C10 axial; C5 on C9 axial; N2 on C10 equatorial; Si15 on C14 equatorial	6.5

## C=C[C@@H](OC(=O)CCC)[C@@H]1CO1

conformer	shape	relative energy (kJ/mol)
1	C1-C2-C3-O4 4°; C2-C3-O4-C5 -151°; C3-O4-C5-O6 3°; O4-C5-C7-C8 63°; C5-C7-C8-C9 58°	0.0
2	C1-C2-C3-O4 122°; C2-C3-O4-C5 -159°; C3-O4-C5-O6 1°; O4-C5-C7-C8 -163°; C5-C7-C8-C9 69°	1.2
3	C1-C2-C3-O4 3°; C2-C3-O4-C5 -152°; C3-O4-C5-O6 2°; O4-C5-C7-C8 85°; C5-C7-C8-C9 180°	1.4
4	C1-C2-C3-O4 131°; C2-C3-O4-C5 -152°; C3-O4-C5-O6 2°; O4-C5-C7-C8 -164°; C5-C7-C8-C9 70°	1.4
5	C1-C2-C3-O4 122°; C2-C3-O4-C5 -157°; C3-O4-C5-O6 -1°; O4-C5-C7-C8 -180°; C5-C7-C8-C9 -179°	1.7

## NC(=O)NBr

conformer	shape	relative energy (kJ/mol)
1	H6-N1-C2-O3 -9°; N1-C2-N4-Br5 30°	0.0
2	H6-N1-C2-O3 150°; N1-C2-N4-Br5 -166°	9.3

## NS(=O)(=O)[C@@H]1C[C@@H](/C=N\O)CC[C@@H]1CCc1ccccc1

conformer	shape	relative energy (kJ/mol)
1	H22-N1-S2-O3 104°; N1-S2-C5-C6 -44°; C6-C7-C8-N9 -78°; C8-N9-O10-H29 -177°; C12-C13-C14-C15 172°; S2 on C5 axial; C8 on C7 equatorial; C14 on C13 equatorial	0.0
2	H22-N1-S2-O3 -7°; N1-S2-C5-C6 -52°; C6-C7-C8-N9 -152°; C8-N9-O10-H29 179°; C12-C13-C14-C15 68°; S2 on C5 axial; C8 on C7 equatorial; C14 on C13 equatorial	7.8
3	H22-N1-S2-O3 131°; N1-S2-C5-C6 -155°; C6-C7-C8-N9 -157°; C8-N9-O10-H29 177°; C12-C13-C14-C15 67°; S2 on C5 axial; C8 on C7 equatorial; C14 on C13 equatorial	9.2
4	H22-N1-S2-O3 130°; N1-S2-C5-C6 83°; C6-C7-C8-N9 -155°; C8-N9-O10-H29 178°; C12-C13-C14-C15 168°; S2 on C5 axial; C8 on C7 equatorial; C14 on C13 equatorial	12.1
5	H22-N1-S2-O3 -7°; N1-S2-C5-C6 -50°; C6-C7-C8-N9 -154°; C8-N9-O10-H29 178°; C12-C13-C14-C15 68°; S2 on C5 axial; C8 on C7 equatorial; C14 on C13 equatorial	13.2